## Reaction thermochemistry (calculated, gas phase, 298.15 K, ±0.7 kcal/mol)

| reaction | reaction enthalpy (kcal/mol) | ΔG (kcal/mol) |
| --- | --- | --- |
| NCC(=O)Nc1ccccc1 + chlorine (ClCl) → NCC(=O)Nc1ccc(Cl)cc1 + hydrogen chloride (Cl) | -29.3 | -28.8 |
| NCC(=O)Nc1ccccc1 + chlorine (ClCl) → NC(Cl)C(=O)Nc1ccccc1 + hydrogen chloride (Cl) | -30.3 | -29.6 |
| NCC(=O)Nc1ccccc1 + methane (C) → acetamidobenzene (CC(=O)Nc1ccccc1) + methylamine (CN) | 7.1 | 4.3 |
| NCC(=O)Nc1ccccc1 + chlorine (ClCl) → NCC(=O)Nc1cccc(Cl)c1 + hydrogen chloride (Cl) | -29.5 | -29.0 |